Reaction enthalpies from bond strengths, computed (gas phase, 298.15 K, bond dissociation enthalpies in kJ/mol, ±2 kJ/mol):

CSCC(=O)OCC#N + [H][H] -> C + N#CCOC(=O)CS; broken C-S in CSCC(=O)OCC#N 317, H-H in [H][H] 435; formed C-H in C 438, S-H in N#CCOC(=O)CS 367; ΔH 752 - 805 = -53 kJ/mol

C#CC(=C)C=CSC + Br -> CBr + C#CC(=C)C=CS; broken C-S in C#CC(=C)C=CSC 271, Br-H in Br 365; formed C-Br in CBr 294, S-H in C#CC(=C)C=CS 327; ΔH 636 - 621 = 15 kJ/mol